**Bond dissociation enthalpies of CC(=O)CC=CC(=O)CN (calculated, isolated molecules, 298.15 K, ±0.5 kcal/mol)**

bond: radicals formed; bond dissociation enthalpy (kcal/mol)
- C-C: [CH3] (methyl radical) + NCC(=O)C=CC[C]=O; 85.2
- C-C: C[C]=O (acetyl radical) + [CH2]C=CC(=O)CN; 65.6
- C-C: [CH2]C(C)=O + [CH]=CC(=O)CN; 95.0
- C-C: [CH]=CCC(C)=O + NC[C]=O; 96.2
- C-C: CC(=O)CC=C[C]=O + [CH2]N; 77.1
- C-N: [CH2]C(=O)C=CCC(C)=O + [NH2] (amino radical); 80.8
- C-H: [CH2]C(=O)CC=CC(=O)CN + [H] (hydrogen atom); 96.4
- C-H: CC(=O)[CH]C=CC(=O)CN + [H] (hydrogen atom); 80.5
- C-H: CC(=O)C[C]=CC(=O)CN + [H] (hydrogen atom); 107.7
- C-H: CC(=O)CC=[C]C(=O)CN + [H] (hydrogen atom); 108.9
- C-H: CC(=O)CC=CC(=O)[CH]N + [H] (hydrogen atom); 74.9
- N-H: CC(=O)CC=CC(=O)C[NH] + [H] (hydrogen atom); 100.1